Computed positions (Å) and forces (eV/Å, ±0.009), distorted molecules. Atoms in the order of the SMILES, hydrogens last

O=C(O)CC(=O)COC(F)(F)F

Energy above the relaxed shape: 0.991 eV

atom x y z Fx Fy Fz
O1 -1.715 0.699 -0.939 -0.610 0.023 -0.403
C2 -0.762 1.432 -0.949 -1.143 -0.275 1.542
O3 -0.842 2.753 -0.726 0.185 -0.004 -0.208
C4 0.588 0.920 -1.042 2.109 3.106 -6.793
C5 0.759 -0.502 -1.311 -0.479 -1.907 1.488
O6 1.123 -1.074 -2.308 -0.007 0.742 -0.040
C7 0.369 -1.310 -0.091 0.095 -0.733 0.002
O8 0.416 -0.456 1.057 -0.007 -0.066 0.016
C9 -0.096 -0.988 2.178 0.028 -0.016 0.002
F10 -1.381 -1.311 2.048 -0.039 0.001 0.002
F11 0.019 -0.096 3.144 0.001 0.000 -0.006
F12 0.548 -2.098 2.547 0.004 -0.005 0.017
H13 -1.774 2.951 -0.569 0.009 -0.044 -0.085
H14 1.296 1.394 -0.444 0.935 0.391 1.530
H15 0.972 1.426 -2.183 -1.032 -1.168 2.860
H16 -0.645 -1.680 -0.244 -0.007 -0.004 0.010
H17 1.062 -2.141 0.022 -0.043 -0.038 0.068

C=C(C)C1=CCC[C@H]1SC

Energy above the relaxed shape: 0.389 eV

atom x y z Fx Fy Fz
C1 -0.667 -2.454 -0.352 0.130 -0.948 0.850
C2 -1.122 -1.331 -0.893 0.830 1.176 -0.218
C3 -2.263 -1.291 -1.874 -1.121 -0.820 2.961
C4 -0.423 -0.060 -0.596 -1.258 2.137 -0.809
C5 -0.797 1.196 -1.079 1.966 -2.427 1.728
C6 0.123 2.284 -0.552 -0.968 -0.668 -0.538
C7 1.318 1.450 -0.041 0.021 2.035 -0.414
C8 0.741 0.126 0.353 1.173 -1.890 -0.777
S9 0.164 0.052 2.053 -0.248 -0.130 0.289
C10 1.748 -0.014 2.898 0.227 0.092 0.264
H11 0.125 -2.503 0.404 -0.263 0.281 -0.451
H12 -1.166 -3.389 -0.541 -0.066 -0.207 -0.169
H13 -1.987 -0.876 -2.768 0.756 0.939 -2.317
H14 -3.059 -0.646 -1.442 0.291 -0.440 -0.322
H15 -2.660 -2.303 -2.013 0.039 0.318 -0.073
H16 -1.614 1.331 -1.716 -1.081 0.392 -0.848
H17 -0.418 2.810 0.242 0.293 0.137 0.004
H18 0.348 2.983 -1.362 0.261 0.077 0.330
H19 1.807 2.003 0.768 0.143 -0.376 -0.059
H20 2.014 1.377 -0.890 -0.083 -0.317 0.392
H21 1.528 -0.677 0.180 -0.940 0.653 0.457
H22 2.316 -0.899 2.602 -0.091 0.107 -0.020
H23 1.552 -0.080 3.981 0.065 0.152 -0.489
H24 2.328 0.889 2.670 -0.077 -0.273 0.231

CC#C/C=N\Cc1ccc(C)cc1

Energy above the relaxed shape: 1.800 eV

atom x y z Fx Fy Fz
C1 -2.955 -2.628 2.438 -0.937 -1.147 -1.515
C2 -1.790 -2.734 1.553 2.774 -1.123 -2.100
C3 -0.775 -2.924 0.841 -3.664 0.828 1.865
C4 0.255 -3.025 -0.164 -1.123 -0.741 1.444
N5 1.284 -2.323 -0.170 2.494 1.369 -1.364
C6 1.540 -1.147 0.681 -5.459 -2.943 2.842
C7 1.137 0.072 0.020 3.510 0.521 -1.953
C8 2.060 0.660 -0.913 -0.398 -1.536 0.980
C9 1.724 1.812 -1.542 2.487 0.603 -1.796
C10 0.566 2.485 -1.357 -4.000 -0.875 2.704
C11 0.212 3.715 -2.016 0.121 1.713 -3.369
C12 -0.391 1.955 -0.457 5.194 -3.786 0.079
C13 0.010 0.701 0.258 -5.780 3.902 0.828
H14 -3.906 -3.148 2.009 1.753 1.103 0.608
H15 -3.105 -1.591 2.613 -0.650 0.890 0.171
H16 -2.736 -3.080 3.375 0.163 -0.463 0.782
H17 0.151 -3.864 -0.847 0.126 0.144 -0.170
H18 0.738 -1.258 1.638 2.311 0.305 -1.887
H19 2.509 -1.204 1.026 2.069 0.068 0.586
H20 2.994 0.109 -1.067 -0.313 0.506 -0.190
H21 2.389 2.297 -2.272 0.091 -0.531 0.384
H22 -0.787 4.102 -1.830 -0.041 -0.359 0.256
H23 0.275 3.582 -3.163 -0.056 0.263 1.605
H24 0.893 4.529 -1.788 0.237 0.091 0.055
H25 -1.283 2.382 -0.239 -2.479 1.347 0.511
H26 -0.768 0.423 1.065 1.571 -0.147 -1.356

ClC/C=N\CCl

Energy above the relaxed shape: 0.442 eV

atom x y z Fx Fy Fz
Cl1 0.992 0.182 -2.703 0.076 0.093 -1.010
C2 0.901 0.208 -0.983 -1.114 -2.626 1.557
C3 -0.149 -0.933 -0.497 3.133 1.210 -3.604
N4 -0.901 -0.878 0.464 -1.829 0.069 2.116
C5 -0.955 0.319 1.275 -1.650 -0.103 0.747
Cl6 0.568 0.627 2.138 0.184 0.066 0.146
H7 0.618 1.156 -0.611 -0.229 0.980 0.153
H8 1.851 -0.084 -0.547 0.183 0.158 -0.103
H9 -0.143 -1.788 -1.199 -0.099 0.251 0.591
H10 -1.167 1.233 0.641 -0.030 -1.032 0.907
H11 -1.752 0.095 2.089 1.376 0.935 -1.500